# Calculated bond dissociation enthalpies (gas phase, 298.15 K, from a machine-learned potential, ±0.5 kcal/mol)

## C[Si](C)(C)CN

bond	radicals formed	bond dissociation enthalpy (kcal/mol)
C-Si	methyl radical ([CH3]) + C[Si](C)CN	92.7
C-Si	C[Si](C)C + [CH2]N	80.2
C-N	[CH2][Si](C)(C)C + amino radical ([NH2])	80.1
C-H	[CH2][Si](C)(C)CN + hydrogen atom ([H])	101.2
C-H	C[Si](C)(C)[CH]N + hydrogen atom ([H])	86.9
N-H	C[Si](C)(C)C[NH] + hydrogen atom ([H])	95.1

## CCc1csnn1

bond	radicals formed	bond dissociation enthalpy (kcal/mol)
C-C	methyl radical ([CH3]) + [CH2]c1csnn1	79.9
C-C	ethyl radical ([CH2]C) + [c]1csnn1	108.2
C-H	[CH2]Cc1csnn1 + hydrogen atom ([H])	102.2
C-H	C[CH]c1csnn1 + hydrogen atom ([H])	89.2
C-H	CCc1[c]snn1 + hydrogen atom ([H])	118.7

## COc1ncc(N)nn1

bond	radicals formed	bond dissociation enthalpy (kcal/mol)
C-O	methyl radical ([CH3]) + Nc1cnc([O])nn1	70.7
C-O	methoxy radical (C[O]) + Nc1cn[c]nn1	107.2
C-N	COc1nc[c]nn1 + amino radical ([NH2])	105.6
C-H	[CH2]Oc1ncc(N)nn1 + hydrogen atom ([H])	99.0
C-H	COc1n[c]c(N)nn1 + hydrogen atom ([H])	103.3
N-H	COc1ncc([NH])nn1 + hydrogen atom ([H])	93.5

## COc1oc(C#N)c(NO)c1C(=O)NNC(=O)CF

bond	radicals formed	bond dissociation enthalpy (kcal/mol)
C-O	methyl radical ([CH3]) + N#Cc1oc([O])c(C(=O)NNC(=O)CF)c1NO	45.1
C-O	methoxy radical (C[O]) + N#Cc1o[c]c(C(=O)NNC(=O)CF)c1NO	114.3
C-C	COc1o[c]c(NO)c1C(=O)NNC(=O)CF + [C]#N	132.7
C-N	COc1oc(C#N)[c]c1C(=O)NNC(=O)CF + [NH]O	96.4
N-O	COc1oc(C#N)c([NH])c1C(=O)NNC(=O)CF + hydroxyl radical ([OH])	50.0
C-C	COc1[c]c(NO)c(C#N)o1 + O=[C]NNC(=O)CF	118.8
C-N	COc1oc(C#N)c(NO)c1[C]=O + [NH]NC(=O)CF	79.6
N-N	COc1oc(C#N)c(NO)c1C([NH])=O + [NH]C(=O)CF	87.7
C-N	COc1oc(C#N)c(NO)c1C(=O)N[NH] + O=[C]CF	78.8
C-C	COc1oc(C#N)c(NO)c1C(=O)NN[C]=O + [CH2]F	91.0
C-F	[CH2]C(=O)NNC(=O)c1c(OC)oc(C#N)c1NO + fluorine atom ([F])	106.5
C-H	[CH2]Oc1oc(C#N)c(NO)c1C(=O)NNC(=O)CF + hydrogen atom ([H])	100.4
N-H	COc1oc(C#N)c([N]O)c1C(=O)NNC(=O)CF + hydrogen atom ([H])	77.7
O-H	COc1oc(C#N)c(N[O])c1C(=O)NNC(=O)CF + hydrogen atom ([H])	75.0
N-H	COc1oc(C#N)c(NO)c1C(=O)[N]NC(=O)CF + hydrogen atom ([H])	89.3
N-H	COc1oc(C#N)c(NO)c1C(=O)N[N]C(=O)CF + hydrogen atom ([H])	92.8
C-H	COc1oc(C#N)c(NO)c1C(=O)NNC(=O)[CH]F + hydrogen atom ([H])	95.2

## C=CC(OC#N)c1cccs1

bond	radicals formed	bond dissociation enthalpy (kcal/mol)
C-C	vinyl radical ([CH]=C) + N#CO[CH]c1cccs1	89.2
C-O	C=C[CH]c1cccs1 + N#C[O]	44.6
C-O	C=CC([O])c1cccs1 + [C]#N	111.0
C-C	C=C[CH]OC#N + [c]1cccs1	94.2
C-H	[CH]=CC(OC#N)c1cccs1 + hydrogen atom ([H])	112.1
C-H	C=[C]C(OC#N)c1cccs1 + hydrogen atom ([H])	109.9
C-H	C=C[C](OC#N)c1cccs1 + hydrogen atom ([H])	78.7
C-H	C=CC(OC#N)c1[c]ccs1 + hydrogen atom ([H])	116.3
C-H	C=CC(OC#N)c1c[c]cs1 + hydrogen atom ([H])	116.1
C-H	C=CC(OC#N)c1cc[c]s1 + hydrogen atom ([H])	117.8

## CCCNC(=O)CC=O

bond	radicals formed	bond dissociation enthalpy (kcal/mol)
C-C	methyl radical ([CH3]) + [CH2]CNC(=O)CC=O	90.6
C-C	ethyl radical ([CH2]C) + [CH2]NC(=O)CC=O	82.5
C-N	[CH2]CC + [NH]C(=O)CC=O	98.5
C-N	CCC[NH] + O=[C]CC=O	99.4
C-C	CCCN[C]=O + [CH2]C=O	81.0
C-C	[CH2]C(=O)NCCC + formyl radical ([CH]=O)	80.5
C-H	[CH2]CCNC(=O)CC=O + hydrogen atom ([H])	101.5
C-H	C[CH]CNC(=O)CC=O + hydrogen atom ([H])	99.9
C-H	CC[CH]NC(=O)CC=O + hydrogen atom ([H])	93.1
N-H	CCC[N]C(=O)CC=O + hydrogen atom ([H])	109.9
C-H	CCCNC(=O)[CH]C=O + hydrogen atom ([H])	89.8
C-H	CCCNC(=O)C[C]=O + hydrogen atom ([H])	90.0

## C=Cc1ncccc1C(C)(C)C

bond	radicals formed	bond dissociation enthalpy (kcal/mol)
C-C	vinyl radical ([CH]=C) + CC(C)(C)c1[c]nccc1	104.6
C-C	C=Cc1[c]cccn1 + tert-butyl radical (C[C](C)C)	92.7
C-C	C=Cc1ncccc1[C](C)C + methyl radical ([CH3])	74.6
C-H	[CH]=Cc1ncccc1C(C)(C)C + hydrogen atom ([H])	112.1
C-H	C=[C]c1ncccc1C(C)(C)C + hydrogen atom ([H])	102.1
C-H	C=Cc1n[c]ccc1C(C)(C)C + hydrogen atom ([H])	106.6
C-H	C=Cc1nc[c]cc1C(C)(C)C + hydrogen atom ([H])	113.1
C-H	C=Cc1ncc[c]c1C(C)(C)C + hydrogen atom ([H])	109.5
C-H	[CH2]C(C)(C)c1cccnc1C=C + hydrogen atom ([H])	99.7

## O=C1CC(CF)C(=O)N1

bond	radicals formed	bond dissociation enthalpy (kcal/mol)
C-C	O=C1[CH]CC(=O)N1 + [CH2]F	86.0
C-F	[CH2]C1CC(=O)NC1=O + fluorine atom ([F])	112.9
C-H	O=C1[CH]C(CF)C(=O)N1 + hydrogen atom ([H])	96.3
C-H	O=C1C[C](CF)C(=O)N1 + hydrogen atom ([H])	93.5
C-H	O=C1CC([CH]F)C(=O)N1 + hydrogen atom ([H])	100.7
N-H	O=C1CC(CF)C(=O)[N]1 + hydrogen atom ([H])	123.1